Calculated geometry (isolated molecules, Å, at the energy minimum):

22
C8H9F3O2
C 0.308 -3.284 -0.132
C 0.349 -1.437 -1.537
O -1.451 0.960 1.528
H 0.480 2.885 3.003
F 0.057 -2.594 0.979
C 0.523 1.762 0.466
C -0.555 1.781 1.486
H -1.292 2.828 3.194
C -0.521 -0.549 -2.332
H -0.055 0.067 -3.087
H -0.535 3.865 1.959
H 1.412 -1.458 -1.728
C -0.478 2.910 2.482
F 1.636 -3.433 -0.204
F -0.239 -4.480 -0.016
C -0.255 -0.229 -0.868
H -1.510 -0.914 -2.562
O -0.198 -2.703 -1.235
H 1.480 1.020 -1.220
C 0.637 0.889 -0.547
H -1.065 -0.423 -0.186
H 1.273 2.538 0.557
SMILES: CC(=O)/C=C\[C@H]1C[C@@H]1OC(F)(F)F

41
C17H19N3OS
H -2.510 -0.458 3.644
C -3.009 0.097 1.170
H -3.561 -0.076 0.246
C -1.030 0.651 -0.273
C 2.803 0.935 -3.763
H -2.111 -2.904 3.945
H -0.685 -2.776 2.907
H 1.725 3.348 -1.852
C 1.001 0.100 -2.372
H -2.314 2.055 0.680
H -0.474 -0.260 -0.050
H 4.417 1.476 -5.083
C 3.764 0.679 -4.762
S 0.214 -0.108 4.336
H -1.117 -1.596 5.685
C 1.969 -0.133 -3.371
C 3.843 -0.581 -5.298
C -1.844 -0.986 2.939
H -3.702 0.544 1.897
C -1.870 1.087 0.922
N 2.712 2.183 -3.214
C -0.083 1.721 -0.767
C -1.316 -2.235 3.615
H 4.571 -0.806 -6.064
C -0.625 -0.104 2.727
H -3.248 -1.847 1.742
H 0.314 -2.422 5.061
C 2.149 -1.389 -4.002
H -1.636 1.761 2.963
N -2.487 -1.186 1.652
N 3.046 -1.621 -4.930
H 1.515 -2.220 -3.710
H -1.684 0.393 -1.114
O -0.128 2.861 -0.349
C -1.032 1.260 2.202
C 0.908 1.354 -1.822
C -0.491 -1.739 4.807
C 1.801 2.361 -2.290
H 0.021 -0.606 2.005
H -0.169 1.894 2.005
H 0.351 -0.708 -2.062
SMILES: O=C(C[C@H]1CN[C@H]2CCS[C@@H]2C1)c1cnc2ccncc2c1